Heats of reaction, calculated (isolated molecules, 298.15 K, machine-learned potential, ±2 kJ/mol)

reaction                                         heat of reaction (kJ/mol)  ΔG (kJ/mol)
C=CC(N=C=O)SC + C=CC=C → CSC(N=C=O)C1CC=CCC1     -169.0                     -106.9
C=CC(N=C=O)SC + ClCl → C=CC(N=C=O)SCCl + Cl      -110.7                     -107.4
C=CC(N=C=O)SC + O → CSC(N=C=O)C(C)O              -57.3                      -9.2
C=CC(N=C=O)SC + C → C=C + CSC(C)N=C=O            17.9                       13.8
C=CC(N=C=O)SC + OO → C=CC(N=C=O)S(C)=O + O       -221.2                     -212.6
C=CC(N=C=O)SC + Cl → CSC(CCCl)N=C=O              -62.4                      -17.1
C=CC(N=C=O)SC + Cl → CSC(N=C=O)C(C)Cl            -64.8                      -19.7
C=CC(N=C=O)SC + Br → CSC(CCBr)N=C=O              -71.5                      -25.7
NCCOP(=O)(O)O + C → CCOP(=O)(O)O + CN            42.8                       26.1
NCCOP(=O)(O)O + ClCl → NC(Cl)COP(=O)(O)O + Cl    -137.9                     -135.7
NCCOP(=O)(O)O + C → CCN + COP(=O)(O)O            49.2                       31.8
NCCOP(=O)(O)O + O → NCCO + O=P(O)(O)O            30.2                       20.8
NCCOP(=O)(O)O + ClCl → NCC(Cl)OP(=O)(O)O + Cl    -119.5                     -117.0
OC1C2CC12 + ClCl → OC1C2CC12Cl + Cl              -112.9                     -111.6
OC1C2CC12 + [H][H] → CC1CC1O                     -188.4                     -155.0
OC1C2CC12 + [H][H] → OCC1CC1                     -186.0                     -152.5
OC1C2CC12 → O=C1C2CC12 + [H][H]                  73.6                       37.4
OC1C2CC12 + ClCl → OC1C2C(Cl)C12 + Cl            -126.3                     -123.1
OC1C2CC12 → C1=C2CC12 + O                        173.8                      126.0
NC(=O)CF + C → CCF + NC=O                        28.2                       19.3
NC(=O)CF + C → CC(N)=O + CF                      19.4                       9.6
NC(=O)CF + O → N + O=C(O)CF                      20.9                       21.5
NC(=O)CF + ClCl → NC(=O)C(F)Cl + Cl              -111.3                     -109.4
CSCNCF + OO → CS(=O)CNCF + O                     -215.4                     -207.9
CSCNCF + ClCl → CSCNC(F)Cl + Cl                  -124.7                     -121.9
CSCNCF + ClCl → CSC(Cl)NCF + Cl                  -122.0                     -118.8
NCNC(=O)NC(F)F + O → NC(F)F + NCNC(=O)O          -4.6                       -12.1
NCNC(=O)NC(F)F + ClCl → NC(Cl)NC(=O)NC(F)F + Cl  -134.9                     -132.0
NCNC(=O)NC(F)F + O → NCN + O=C(O)NC(F)F          23.3                       16.8
NCNC(=O)NC(F)F + ClCl → NCNC(=O)NC(F)(F)Cl + Cl  -99.2                      -94.6